Electron affinities of radicals (calculated, gas phase, 298.15 K, from a machine-learned potential, ±0.6 kcal/mol)

radical: anion; electron affinity (kcal/mol)
- CC(C)C1=Nc2ccc(C#N)cc2[N]1: CC(C)c1nc2ccc(C#N)cc2[n-]1; 86.1
- CC(C)c1nc2ccc(C([O])=O)cc2[nH]1: CC(C)c1nc2ccc(C(=O)[O-])cc2[nH]1; 81.7
- CC(C)C1=Nc2ccc(C(=O)O)cc2[N]1: CC(C)c1nc2ccc(C(=O)O)cc2[n-]1; 80.9